Vibrations, calculated (isolated molecules, harmonic)

CN(c1c[nH]cn1)[C@@H]1SCC[C@@H]2C[C@H](OC(F)(F)F)S[C@H]21, C12H16F3N3OS2:

Frequencies (harmonic, cm-1): 22, 31, 35, 56, 59, 74, 109, 119, 135, 170, 185, 207, 238, 245, 267, 275, 303, 327, 357, 369, 435, 441, 448, 473, 480, 484, 507, 533, 571, 617, 640, 646, 666, 684, 691, 708, 732, 736, 742, 814, 832, 861, 880, 910, 928, 940, 948, 1005, 1011, 1018, 1065, 1078, 1094, 1109, 1126, 1138, 1145, 1154, 1159, 1168, 1186, 1192, 1203, 1229, 1234, 1268, 1274, 1285, 1296, 1299, 1307, 1314, 1325, 1349, 1358, 1371, 1393, 1403, 1412, 1421, 1464, 1474, 1483, 1491, 1495, 1496, 1517, 1534, 1620, 2995, 3009, 3025, 3040, 3049, 3053, 3076, 3093, 3096, 3099, 3109, 3115, 3147, 3266, 3295, 3687
Zero-point energy: 7.814 eV
Entropy at 298.15 K (vibrations below 60 cm^-1 counted as 60): 605.6 J/(mol K)
Rotational constants (GHz): 0.457, 0.138, 0.117

CN(c1c[nH]nn1)[C@@H]1CNC[C@H]2[C@@H]1O[C@@H](S(N)(=O)=O)S[C@@H]2F, C10H17FN6O3S2:

Frequencies (harmonic, cm-1): 23, 33, 46, 58, 68, 96, 110, 124, 141, 169, 180, 195, 213, 223, 243, 279, 287, 306, 315, 322, 349, 351, 390, 413, 422, 432, 470, 498, 503, 542, 557, 560, 588, 616, 664, 676, 679, 701, 737, 741, 745, 781, 809, 834, 890, 908, 936, 966, 973, 982, 988, 1000, 1022, 1048, 1066, 1075, 1090, 1114, 1126, 1141, 1154, 1159, 1161, 1170, 1184, 1192, 1212, 1224, 1260, 1277, 1282, 1294, 1316, 1320, 1331, 1342, 1345, 1366, 1378, 1385, 1386, 1406, 1418, 1431, 1433, 1468, 1492, 1496, 1502, 1504, 1515, 1520, 1587, 1626, 3006, 3029, 3036, 3039, 3050, 3056, 3066, 3071, 3077, 3102, 3112, 3166, 3302, 3505, 3541, 3658, 3674
Zero-point energy: 8.334 eV
Entropy at 298.15 K (vibrations below 60 cm^-1 counted as 60): 619.7 J/(mol K)
Rotational constants (GHz): 0.323, 0.196, 0.165

CN(c1cc(C#N)c(CCO)cc1[Si](C)(C)C)[C@@H](Cl)C=O, C15H21ClN2O2Si:

Frequencies (harmonic, cm-1): 20, 33, 40, 43, 59, 70, 85, 103, 108, 121, 127, 145, 162, 164, 171, 176, 193, 200, 206, 213, 215, 229, 236, 248, 257, 285, 290, 334, 341, 388, 398, 434, 452, 501, 518, 530, 567, 590, 626, 644, 684, 685, 698, 702, 707, 750, 759, 772, 780, 807, 856, 862, 867, 875, 885, 920, 930, 952, 985, 1026, 1062, 1076, 1102, 1139, 1159, 1164, 1185, 1197, 1231, 1256, 1281, 1283, 1287, 1290, 1293, 1296, 1322, 1322, 1369, 1397, 1407, 1426, 1450, 1458, 1462, 1463, 1464, 1470, 1475, 1481, 1486, 1504, 1516, 1520, 1530, 1585, 1639, 1785, 2274, 2985, 3018, 3025, 3025, 3027, 3030, 3052, 3066, 3104, 3105, 3107, 3108, 3109, 3111, 3118, 3127, 3131, 3165, 3186, 3205, 3859
Zero-point energy: 9.100 eV
Entropy at 298.15 K (vibrations below 60 cm^-1 counted as 60): 706.3 J/(mol K)
Rotational constants (GHz): 0.325, 0.201, 0.146

CN(c1cc(C(C)(C)C)ncn1)[C@@H]1OCC[C@H]2CCC[C@H]21, C17H27N3O:

Frequencies (harmonic, cm-1): 26, 32, 45, 53, 79, 93, 126, 141, 169, 181, 197, 204, 230, 235, 275, 277, 308, 311, 324, 335, 353, 361, 364, 380, 409, 463, 473, 480, 506, 545, 550, 559, 621, 665, 699, 710, 765, 795, 800, 828, 855, 861, 883, 888, 910, 925, 938, 951, 958, 964, 966, 994, 996, 1000, 1015, 1035, 1046, 1052, 1053, 1070, 1081, 1088, 1128, 1142, 1157, 1164, 1181, 1209, 1217, 1241, 1246, 1247, 1250, 1252, 1277, 1285, 1296, 1309, 1316, 1326, 1340, 1342, 1348, 1369, 1379, 1380, 1387, 1392, 1397, 1404, 1416, 1424, 1434, 1451, 1476, 1482, 1483, 1496, 1497, 1497, 1504, 1504, 1508, 1510, 1512, 1518, 1522, 1532, 1538, 1580, 1636, 2976, 2984, 3018, 3025, 3029, 3032, 3036, 3038, 3043, 3051, 3056, 3082, 3088, 3096, 3099, 3099, 3100, 3102, 3103, 3108, 3110, 3115, 3132, 3135, 3172, 3182, 3253
Zero-point energy: 11.609 eV
Entropy at 298.15 K (vibrations below 60 cm^-1 counted as 60): 606.0 J/(mol K)
Rotational constants (GHz): 0.520, 0.190, 0.168

CN(c1cc(C(N)=O)ccn1)[C@@]1(O)CNO[C@@H]1C(=O)O, C11H14N4O5:

Frequencies (harmonic, cm-1): 30, 44, 59, 67, 87, 104, 116, 149, 159, 172, 193, 216, 245, 256, 309, 325, 349, 361, 369, 395, 424, 443, 490, 508, 511, 550, 583, 599, 636, 640, 658, 693, 706, 731, 743, 752, 771, 777, 847, 857, 874, 901, 921, 931, 961, 983, 1009, 1022, 1043, 1078, 1092, 1098, 1100, 1134, 1143, 1146, 1185, 1200, 1221, 1225, 1277, 1281, 1297, 1314, 1329, 1334, 1349, 1381, 1397, 1435, 1445, 1485, 1486, 1494, 1501, 1511, 1519, 1598, 1628, 1661, 1767, 1851, 3053, 3082, 3105, 3141, 3169, 3172, 3182, 3211, 3223, 3410, 3601, 3672, 3673, 3735
Zero-point energy: 7.250 eV
Entropy at 298.15 K (vibrations below 60 cm^-1 counted as 60): 574.4 J/(mol K)
Rotational constants (GHz): 0.873, 0.171, 0.158